# Computed conformers of CC[C@@H]1CC[C@H](C(C)(C)C)C1 (isolated molecules, atoms numbered as in the SMILES, hydrogens last, from a machine-learned potential, ±0.4 kJ/mol)

conformer: shape, energy above the lowest (kJ/mol)
1: C1-C2-C3-C4 -63°; C5-C6-C7-C8 57°, 0.0
2: C1-C2-C3-C4 -179°; C5-C6-C7-C8 -64°, 0.1
3: C1-C2-C3-C4 65°; C5-C6-C7-C8 -64°, 5.5